Torsional profiles (computed, isolated molecules, the rest relaxed at each angle, atoms numbered as in the SMILES, hydrogens last, machine-learned potential, ±0.1 kcal/mol):

Fc1ccc(-c2ccc(-c3ccco3)cc2)cc1:

C8-C9-C10-C11 angle (degrees)	relative energy (kcal/mol)
0	0.0
30	0.5
60	2.7
90	4.4
120	2.6
150	0.5
180	0.0
210	0.5
240	2.6
270	4.4
300	2.7
330	0.5

CP(C)[C@@H]1CO1:

C1-P2-C4-C5 angle (degrees)	relative energy (kcal/mol)
0	2.3
30	2.4
60	3.6
90	3.2
120	0.3
150	0.5
180	2.7
210	2.6
240	0.8
270	1.1
300	3.0
330	3.6

Sc1ccc[nH]1:

H7-S1-C2-C3 angle (degrees)	relative energy (kcal/mol)
0	3.3
30	2.6
60	1.0
90	0.0
120	0.5
150	2.4
180	4.1
210	2.4
240	0.5
270	0.0
300	1.0
330	2.6

c1ccc(-c2cnc[nH]2)cc1:

C3-C4-C5-C6 angle (degrees)	relative energy (kcal/mol)
0	0.2
30	0.0
60	1.2
90	2.5
120	1.2
150	0.0
180	0.2
210	0.0
240	1.2
270	2.5
300	1.2
330	0.0